**Computed geometry and vibrations (isolated molecules, Å, at the energy minimum)**

CC(C)CNc1cccc(S(C)(=O)=O)c1, C11H17NO2S:

32
C11H17NO2S
C 1.689 -2.964 -1.297
C 0.616 -1.902 -1.495
C 0.069 -1.933 -2.915
C -0.501 -2.118 -0.472
N -1.549 -1.115 -0.470
C -1.289 0.197 -0.118
C -2.189 1.209 -0.489
C -1.977 2.529 -0.126
C -0.863 2.891 0.628
C 0.016 1.884 1.000
S 1.425 2.289 1.983
C 0.811 2.147 3.636
O 2.411 1.264 1.799
O 1.753 3.666 1.759
C -0.170 0.553 0.641
H 2.111 -2.918 -0.293
H 1.272 -3.963 -1.442
H 2.502 -2.836 -2.009
H 1.059 -0.920 -1.315
H -0.378 -2.907 -3.131
H -0.690 -1.166 -3.073
H 0.864 -1.763 -3.640
H -0.077 -2.180 0.532
H -0.979 -3.081 -0.664
H -2.224 -1.209 -1.209
H -3.061 0.946 -1.074
H -2.682 3.285 -0.442
H -0.664 3.917 0.897
H 0.465 1.131 3.797
H 0.008 2.866 3.776
H 1.650 2.375 4.289
H 0.571 -0.174 0.938

Harmonic vibrations (cm^-1): 26, 40, 43, 55, 112, 135, 194, 210, 220, 229, 258, 264, 292, 312, 320, 333, 385, 421, 432, 438, 481, 498, 536, 540, 600, 624, 692, 700, 775, 801, 833, 868, 888, 903, 932, 940, 962, 975, 977, 981, 989, 1008, 1094, 1108, 1123, 1163, 1180, 1186, 1190, 1206, 1274, 1299, 1322, 1335, 1350, 1360, 1376, 1382, 1400, 1409, 1425, 1458, 1461, 1464, 1492, 1498, 1505, 1507, 1512, 1519, 1546, 1628, 1651, 3023, 3026, 3035, 3043, 3060, 3082, 3096, 3102, 3112, 3117, 3166, 3169, 3175, 3197, 3216, 3220, 3617
Zero-point energy: 168.8 kcal/mol
Entropy at 298.15 K (vibrations below 60 cm^-1 counted as 60): 526.9 J/(mol K)
Rotational constants (GHz): 0.825, 0.326, 0.264

CN(/C=C/C(C)(C)C)Cc1cccs1, C12H19NS:

33
C12H19NS
C 0.915 -0.939 2.099
N -0.351 -1.107 1.422
C -0.804 -0.026 0.668
C -0.262 1.198 0.612
C -0.829 2.370 -0.148
C 0.251 2.893 -1.100
C -1.190 3.479 0.846
C -2.067 2.002 -0.958
C -0.527 -2.407 0.792
C 0.487 -2.741 -0.265
C 1.419 -3.742 -0.232
C 2.242 -3.781 -1.391
C 1.920 -2.801 -2.284
S 0.627 -1.829 -1.720
H 1.128 -1.837 2.676
H 1.747 -0.764 1.405
H 0.850 -0.095 2.783
H -1.711 -0.248 0.119
H 0.657 1.402 1.151
H 0.528 2.128 -1.825
H 1.148 3.177 -0.548
H -0.107 3.772 -1.641
H -0.321 3.767 1.438
H -1.550 4.366 0.319
H -1.970 3.144 1.530
H -2.874 1.648 -0.315
H -2.430 2.878 -1.496
H -1.842 1.225 -1.690
H -0.464 -3.176 1.563
H -1.537 -2.438 0.380
H 1.505 -4.429 0.597
H 3.032 -4.498 -1.552
H 2.379 -2.591 -3.236

Harmonic vibrations (cm^-1): 21, 29, 34, 87, 110, 138, 171, 240, 243, 255, 276, 283, 300, 317, 328, 344, 382, 408, 442, 483, 497, 524, 560, 571, 653, 684, 711, 763, 786, 826, 838, 870, 887, 913, 941, 950, 959, 966, 968, 982, 1050, 1053, 1062, 1087, 1097, 1150, 1165, 1207, 1218, 1244, 1260, 1276, 1312, 1338, 1361, 1372, 1393, 1395, 1400, 1410, 1425, 1456, 1479, 1482, 1485, 1490, 1493, 1495, 1509, 1510, 1518, 1526, 1574, 1707, 2984, 3020, 3022, 3027, 3043, 3083, 3093, 3094, 3098, 3102, 3104, 3106, 3108, 3126, 3153, 3170, 3202, 3224, 3253
Zero-point energy: 179.8 kcal/mol
Entropy at 298.15 K (vibrations below 60 cm^-1 counted as 60): 515.0 J/(mol K)
Rotational constants (GHz): 1.110, 0.337, 0.293

Nc1ccc(-c2ccc(C(F)(F)F)s2)cc1, C11H8F3NS:

24
C11H8F3NS
N -2.036 -3.983 1.775
C -1.403 -2.843 1.284
C -0.829 -1.916 2.158
C -0.254 -0.753 1.674
C -0.223 -0.477 0.303
C 0.410 0.746 -0.192
C 1.402 1.491 0.398
C 1.776 2.624 -0.365
C 1.061 2.724 -1.523
C 1.226 3.754 -2.583
F 1.759 3.247 -3.704
F 0.059 4.308 -2.937
F 2.031 4.737 -2.172
S -0.077 1.450 -1.689
C -0.803 -1.406 -0.564
C -1.389 -2.568 -0.085
H -1.698 -4.299 2.668
H -2.111 -4.739 1.116
H -0.848 -2.105 3.223
H 0.161 -0.040 2.372
H 1.863 1.219 1.335
H 2.541 3.330 -0.084
H -0.784 -1.230 -1.632
H -1.834 -3.271 -0.777

Harmonic vibrations (cm^-1): 17, 39, 51, 71, 114, 168, 202, 228, 293, 299, 344, 379, 394, 413, 416, 439, 504, 526, 567, 590, 591, 615, 632, 648, 687, 734, 752, 768, 820, 828, 836, 848, 909, 954, 971, 973, 1027, 1037, 1083, 1091, 1148, 1173, 1197, 1203, 1238, 1282, 1314, 1317, 1338, 1359, 1375, 1468, 1511, 1566, 1597, 1626, 1656, 1674, 3171, 3175, 3187, 3195, 3219, 3236, 3573, 3677
Zero-point energy: 106.3 kcal/mol
Entropy at 298.15 K (vibrations below 60 cm^-1 counted as 60): 494.2 J/(mol K)
Rotational constants (GHz): 1.758, 0.191, 0.179

O=C(CCCl)C[C@H](O)B(O)O, C5H10BClO4:

21
C5H10BClO4
O 0.807 0.847 -0.223
C 0.146 0.261 0.605
C 0.172 0.659 2.066
C 0.570 2.101 2.270
Cl -0.753 3.189 1.760
C -0.736 -0.903 0.223
C -0.345 -1.492 -1.122
O 0.920 -2.166 -1.043
B -0.221 -0.390 -2.261
O -1.282 0.443 -2.445
O 0.834 -0.376 -3.113
H 0.908 0.009 2.551
H -0.791 0.449 2.530
H 1.433 2.353 1.663
H 0.767 2.319 3.314
H -1.759 -0.516 0.177
H -0.722 -1.654 1.019
H -1.122 -2.202 -1.425
H 0.805 -2.992 -0.572
H -1.127 1.068 -3.155
H 1.496 -1.008 -2.821

Harmonic vibrations (cm^-1): 25, 36, 79, 91, 118, 131, 184, 245, 265, 282, 313, 379, 410, 440, 476, 497, 550, 611, 620, 686, 694, 755, 814, 872, 935, 974, 1012, 1028, 1040, 1060, 1084, 1111, 1176, 1178, 1222, 1250, 1281, 1332, 1348, 1375, 1413, 1439, 1453, 1454, 1467, 1481, 1779, 3009, 3024, 3027, 3067, 3093, 3107, 3172, 3832, 3850, 3864
Zero-point energy: 102.2 kcal/mol
Entropy at 298.15 K (vibrations below 60 cm^-1 counted as 60): 466.8 J/(mol K)
Rotational constants (GHz): 1.636, 0.494, 0.435